Calculated bond strengths (isolated molecules, 298.15 K, machine-learned potential, ±0.5 kcal/mol):

CC(=O)CCC(C)C#N:

bond	radicals formed	bond dissociation enthalpy (kcal/mol)
C-C	methyl radical ([CH3]) + CC(C#N)CC[C]=O	85.9
C-C	acetyl radical (C[C]=O) + [CH2]CC(C)C#N	85.2
C-C	[CH2]C(C)=O + [CH2]C(C)C#N	87.2
C-C	[CH2]CC(C)=O + C[CH]C#N	82.9
C-C	CC(=O)CC[CH]C#N + methyl radical ([CH3])	83.1
C-C	C[CH]CCC(C)=O + [C]#N	121.3
C-H	[CH2]C(=O)CCC(C)C#N + hydrogen atom ([H])	97.5
C-H	CC(=O)[CH]CC(C)C#N + hydrogen atom ([H])	93.1
C-H	CC(=O)C[CH]C(C)C#N + hydrogen atom ([H])	100.9
C-H	C[C](C#N)CCC(C)=O + hydrogen atom ([H])	90.9
C-H	[CH2]C(C#N)CCC(C)=O + hydrogen atom ([H])	103.1

CC(C#N)B(O)O:

bond	radicals formed	bond dissociation enthalpy (kcal/mol)
C-C	methyl radical ([CH3]) + N#C[CH]B(O)O	78.7
C-C	C[CH]B(O)O + [C]#N	115.9
C-B	C[CH]C#N + O[B]O	96.1
B-O	CC([B]O)C#N + hydroxyl radical ([OH])	152.1
C-H	[CH2]C(C#N)B(O)O + hydrogen atom ([H])	101.7
C-H	C[C](C#N)B(O)O + hydrogen atom ([H])	86.8
O-H	CC(C#N)B([O])O + hydrogen atom ([H])	117.4